**Stool cut from calcium oxide, Ca21O21, computed**

Root-mean-square spreads of the atoms along three axes (Å): as cut 3.9 × 3.2 × 3.0, relaxed 2.8 × 2.2 × 2.1

Energy released: 36.1 eV, ±2%